## Bond dissociation enthalpies, computed (gas phase, 298.15 K, some bonds left out, machine-learned potential, ±2 kJ/mol)

### CC(=O)CNC(=O)C(N)N(C)C

bond: radicals formed, bond dissociation enthalpy (kJ/mol)
C-C: methyl radical ([CH3]) + CN(C)C(N)C(=O)NC[C]=O, 359
C-C: acetyl radical (C[C]=O) + [CH2]NC(=O)C(N)N(C)C, 323
C-N: [CH2]C(C)=O + CN(C)C(N)C([NH])=O, 393
C-N: CC(=O)C[NH] + CN(C)C(N)[C]=O, 422
C-C: CC(=O)CN[C]=O + CN(C)[CH]N, 349
C-N: CC(=O)CNC(=O)[CH]N(C)C + amino radical ([NH2]), 330
C-N: CC(=O)CNC(=O)[CH]N + C[N]C, 277
C-N: C[N]C(N)C(=O)NCC(C)=O + methyl radical ([CH3]), 336
C-H: [CH2]C(=O)CNC(=O)C(N)N(C)C + hydrogen atom ([H]), 403
C-H: CC(=O)[CH]NC(=O)C(N)N(C)C + hydrogen atom ([H]), 341
N-H: CC(=O)C[N]C(=O)C(N)N(C)C + hydrogen atom ([H]), 469
C-H: CC(=O)CNC(=O)[C](N)N(C)C + hydrogen atom ([H]), 348
N-H: CC(=O)CNC(=O)C([NH])N(C)C + hydrogen atom ([H]), 421
C-H: [CH2]N(C)C(N)C(=O)NCC(C)=O + hydrogen atom ([H]), 391

### CC(=O)Nc1nc(N(C)c2cnsc2)cc2ncnnc12

C-C: methyl radical ([CH3]) + CN(c1cnsc1)c1cc2ncnnc2c(N[C]=O)n1, 372
C-N: acetyl radical (C[C]=O) + CN(c1cnsc1)c1cc2ncnnc2c([NH])n1, 366
C-N: CC([NH])=O + CN(c1cnsc1)c1cc2ncnnc2[c]n1, 469
C-N: CC(=O)Nc1n[c]cc2ncnnc12 + C[N]c1cnsc1, 373
C-N: CC(=O)Nc1nc([N]c2cnsc2)cc2ncnnc12 + methyl radical ([CH3]), 276
C-N: C[N]c1cc2ncnnc2c(NC(C)=O)n1 + [c]1cnsc1, 381
C-H: [CH2]C(=O)Nc1nc(N(C)c2cnsc2)cc2ncnnc12 + hydrogen atom ([H]), 410
N-H: CC(=O)[N]c1nc(N(C)c2cnsc2)cc2ncnnc12 + hydrogen atom ([H]), 430
C-H: [CH2]N(c1cnsc1)c1cc2ncnnc2c(NC(C)=O)n1 + hydrogen atom ([H]), 385
C-H: CC(=O)Nc1nc(N(C)c2[c]nsc2)cc2ncnnc12 + hydrogen atom ([H]), 455
C-H: CC(=O)Nc1nc(N(C)c2[c]snc2)cc2ncnnc12 + hydrogen atom ([H]), 491
C-H: CC(=O)Nc1nc(N(C)c2cnsc2)[c]c2ncnnc12 + hydrogen atom ([H]), 479
C-H: CC(=O)Nc1nc(N(C)c2cnsc2)cc2n[c]nnc12 + hydrogen atom ([H]), 459

### COC(=O)c1cnc(C(C)=O)nc1

C-O: methyl radical ([CH3]) + CC(=O)c1ncc(C([O])=O)cn1, 378
C-O: methoxy radical (C[O]) + CC(=O)c1ncc([C]=O)cn1, 427
C-C: CO[C]=O + CC(=O)c1nc[c]cn1, 452
C-C: COC(=O)c1cn[c]nc1 + acetyl radical (C[C]=O), 380
C-C: COC(=O)c1cnc([C]=O)nc1 + methyl radical ([CH3]), 360
C-H: COC(=O)c1[c]nc(C(C)=O)nc1 + hydrogen atom ([H]), 449
C-H: [CH2]C(=O)c1ncc(C(=O)OC)cn1 + hydrogen atom ([H]), 400

### CC(=O)CC(=O)Nc1cccc(OC(C)=O)c1

C-C: methyl radical ([CH3]) + CC(=O)Oc1cccc(NC(=O)C[C]=O)c1, 363
C-C: acetyl radical (C[C]=O) + [CH2]C(=O)Nc1cccc(OC(C)=O)c1, 339
C-C: [CH2]C(C)=O + CC(=O)Oc1cccc(N[C]=O)c1, 349
C-N: CC(=O)C[C]=O + CC(=O)Oc1cccc([NH])c1, 363
C-N: CC(=O)CC([NH])=O + CC(=O)Oc1c[c]ccc1, 473
C-O: CC(=O)CC(=O)Nc1c[c]ccc1 + CC([O])=O, 418
C-O: CC(=O)CC(=O)Nc1cccc([O])c1 + acetyl radical (C[C]=O), 319
C-C: CC(=O)CC(=O)Nc1cccc(O[C]=O)c1 + methyl radical ([CH3]), 389
C-H: [CH2]C(=O)CC(=O)Nc1cccc(OC(C)=O)c1 + hydrogen atom ([H]), 403
C-H: CC(=O)[CH]C(=O)Nc1cccc(OC(C)=O)c1 + hydrogen atom ([H]), 379
N-H: CC(=O)CC(=O)[N]c1cccc(OC(C)=O)c1 + hydrogen atom ([H]), 419
C-H: CC(=O)CC(=O)Nc1[c]ccc(OC(C)=O)c1 + hydrogen atom ([H]), 478
C-H: CC(=O)CC(=O)Nc1c[c]cc(OC(C)=O)c1 + hydrogen atom ([H]), 473
C-H: CC(=O)CC(=O)Nc1cc[c]c(OC(C)=O)c1 + hydrogen atom ([H]), 478
C-H: [CH2]C(=O)Oc1cccc(NC(=O)CC(C)=O)c1 + hydrogen atom ([H]), 413
C-H: CC(=O)CC(=O)Nc1[c]c(OC(C)=O)ccc1 + hydrogen atom ([H]), 479

### O=[N+]([O-])c1cc([N+](=O)[O-])c(Cl)o1

C-Cl: O=[N+]([O-])c1[c]oc([N+](=O)[O-])c1 + chlorine atom ([Cl]), 424
C-H: O=[N+]([O-])c1[c]c([N+](=O)[O-])c(Cl)o1 + hydrogen atom ([H]), 522
C-N: O=[N+]([O-])c1c[c]c(Cl)o1 + O=[N+][O-], 307

### C1CSC2CNCC2C1

C-H: [CH]1CSC2CNCC2C1 + hydrogen atom ([H]), 411
C-H: [CH]1CCC2CNCC2S1 + hydrogen atom ([H]), 389
C-H: C1CS[C]2CNCC2C1 + hydrogen atom ([H]), 376
C-H: [CH]1NCC2CCCSC12 + hydrogen atom ([H]), 372
N-H: C1CSC2C[N]CC2C1 + hydrogen atom ([H]), 383
C-H: [CH]1NCC2SCCCC12 + hydrogen atom ([H]), 381
C-H: C1CSC2CNC[C]2C1 + hydrogen atom ([H]), 389
C-H: [CH]1CCSC2CNCC12 + hydrogen atom ([H]), 412

### CC#CC1CC1OC(F)(F)F

C-C: methyl radical ([CH3]) + [C]#CC1CC1OC(F)(F)F, 522
C-C: [C]#CC + FC(F)(F)OC1[CH]C1, 559
C-O: CC#CC1[CH]C1 + [O]C(F)(F)F, 446
C-F: CC#CC1CC1O[C](F)F + fluorine atom ([F]), 537
C-H: [CH2]C#CC1CC1OC(F)(F)F + hydrogen atom ([H]), 378
C-H: CC#C[C]1CC1OC(F)(F)F + hydrogen atom ([H]), 416
C-H: CC#CC1[CH]C1OC(F)(F)F + hydrogen atom ([H]), 461
C-H: CC#CC1C[C]1OC(F)(F)F + hydrogen atom ([H]), 450